# Computed bond strengths of Nc1ccc(C=CC=CC=O)cc1 (gas phase, 298.15 K, machine-learned potential, ±0.02 eV)

bond	radicals formed	bond dissociation enthalpy (eV)
C-N	amino radical ([NH2]) + O=CC=CC=Cc1cc[c]cc1	4.569
C-C	Nc1cc[c]cc1 + [CH]=CC=CC=O	5.234
C-C	[CH]=Cc1ccc(N)cc1 + [CH]=CC=O	5.222
C-C	[CH]=CC=Cc1ccc(N)cc1 + formyl radical ([CH]=O)	4.337
N-H	[NH]c1ccc(C=CC=CC=O)cc1 + hydrogen atom ([H])	3.853
C-H	Nc1[c]cc(C=CC=CC=O)cc1 + hydrogen atom ([H])	4.912
C-H	Nc1c[c]c(C=CC=CC=O)cc1 + hydrogen atom ([H])	4.860
C-H	Nc1ccc([C]=CC=CC=O)cc1 + hydrogen atom ([H])	4.566
C-H	Nc1ccc(C=[C]C=CC=O)cc1 + hydrogen atom ([H])	4.360
C-H	Nc1ccc(C=C[C]=CC=O)cc1 + hydrogen atom ([H])	4.281
C-H	Nc1ccc(C=CC=[C]C=O)cc1 + hydrogen atom ([H])	4.917
C-H	Nc1ccc(C=CC=C[C]=O)cc1 + hydrogen atom ([H])	3.911